Reaction energies, calculated (isolated molecules, 298.15 K, ±0.8 kcal/mol):

reaction	type	ΔH (kcal/mol)
CC1CC2CN(C(F)(F)F)CC2O1 + chlorine (ClCl) -> CC1CC2CN(C(F)(F)F)C(Cl)C2O1 + hydrogen chloride (Cl)	chlorination of a saturated carbon	-32.0
CC1CCC(B(O)O)C(N(C)C)C1 + chlorine (ClCl) -> CC1CCC(B(O)O)C(N(C)CCl)C1 + hydrogen chloride (Cl)	chlorination of a saturated carbon	-32.9
CC1CCC(C(=O)O)(C(=O)Oc2cc(B(O)O)co2)C1 + methylamine (CN) -> CNC(=O)C1(C(=O)Oc2cc(B(O)O)co2)CCC(C)C1 + water (O)	condensation of the acid with methylamine	-7.9
CC1CCC(C(C)C)C(C)(C(=O)NC#N)CC1 + chlorine (ClCl) -> CC(C)C1CCC(C)(Cl)CCC1(C)C(=O)NC#N + hydrogen chloride (Cl)	chlorination of a saturated carbon	-31.8
CC1CCC(C(C)C)CCC(C)(CNc2csc(F)c2)C1 + chlorine (ClCl) -> CC1CC(Cl)C(C(C)C)CCC(C)(CNc2csc(F)c2)C1 + hydrogen chloride (Cl)	chlorination of a saturated carbon	-30.6
CC1CCC(C)(C=Cc2cscn2)N1 + bromine (BrBr) -> CC1CCC(C)(C(Br)C(Br)c2cscn2)N1	addition of bromine to the C=C bond	-22.8
CC1CCC(C)(Cl)OC1(C)F -> C=C1CCC(C)C(C)(F)O1 + hydrogen chloride (Cl)	loss of hydrogen chloride	17.1
CC1CCC(C)(N(C)CF)S1 + chlorine (ClCl) -> CC1CCC(C)(N(CF)CCl)S1 + hydrogen chloride (Cl)	chlorination of a saturated carbon	-31.0
CC1CCC(C=O)C1S(N)(=O)=O + methanol (CO) -> COC(O)C1CCC(C)C1S(N)(=O)=O	addition of methanol to the carbonyl group	-14.1